Conformers (calculated, gas phase, atoms numbered as in the SMILES, hydrogens last, ±0.4 kJ/mol)

**O=CC[C@@H](CCl)C[C@H]1CO1**

conformer: shape | energy above the lowest (kJ/mol)
1: O1-C2-C3-C4 5°; C2-C3-C4-C5 68°; C3-C4-C5-Cl6 62°; C3-C4-C7-C8 67°; C4-C7-C8-C9 -152° | 0.00
2: O1-C2-C3-C4 10°; C2-C3-C4-C5 -66°; C3-C4-C5-Cl6 -61°; C3-C4-C7-C8 57°; C4-C7-C8-C9 -147° | 1.44
3: O1-C2-C3-C4 13°; C2-C3-C4-C5 -67°; C3-C4-C5-Cl6 -166°; C3-C4-C7-C8 58°; C4-C7-C8-C9 -146° | 2.44
4: O1-C2-C3-C4 -7°; C2-C3-C4-C5 159°; C3-C4-C5-Cl6 62°; C3-C4-C7-C8 173°; C4-C7-C8-C9 97° | 4.81
5: O1-C2-C3-C4 0°; C2-C3-C4-C5 -62°; C3-C4-C5-Cl6 -59°; C3-C4-C7-C8 164°; C4-C7-C8-C9 -138° | 7.65

**CC(=O)[C@@H](NC(=O)c1ccccc1)C1CC1**

1: C1-C2-C4-N5 173°; C2-C4-N5-C6 -144°; C4-N5-C6-O7 -7°; N5-C6-C8-C9 -162°; C2-C4-C14-C15 92° | 0.00
2: C1-C2-C4-N5 178°; C2-C4-N5-C6 -145°; C4-N5-C6-O7 -9°; N5-C6-C8-C9 18°; C2-C4-C14-C15 -145° | 2.28
3: C1-C2-C4-N5 -29°; C2-C4-N5-C6 -65°; C4-N5-C6-O7 9°; N5-C6-C8-C9 -21°; C2-C4-C14-C15 83° | 10.84
4: C1-C2-C4-N5 51°; C2-C4-N5-C6 -103°; C4-N5-C6-O7 7°; N5-C6-C8-C9 25°; C2-C4-C14-C15 93° | 14.35

**CO[C@@H](C)NC(=O)c1ccccc1**

1: C1-O2-C3-C4 171°; O2-C3-N5-C6 103°; C3-N5-C6-O7 5°; N5-C6-C8-C9 27° | 0.00
2: C1-O2-C3-C4 75°; O2-C3-N5-C6 157°; C3-N5-C6-O7 8°; N5-C6-C8-C9 161° | 12.66
3: C1-O2-C3-C4 171°; O2-C3-N5-C6 90°; C3-N5-C6-O7 -149°; N5-C6-C8-C9 41° | 13.66
4: C1-O2-C3-C4 -48°; O2-C3-N5-C6 161°; C3-N5-C6-O7 11°; N5-C6-C8-C9 -21° | 18.63
5: C1-O2-C3-C4 173°; O2-C3-N5-C6 -67°; C3-N5-C6-O7 -5°; N5-C6-C8-C9 156° | 18.95

**C=C(C)C=C=C[C@@H]1CO1**

1: C1-C2-C4-C5 180°; C5-C6-C7-C8 -154° | 0.00
2: C1-C2-C4-C5 180°; C5-C6-C7-C8 -152° | 0.38
3: C1-C2-C4-C5 15°; C5-C6-C7-C8 -153° | 12.69
4: C1-C2-C4-C5 18°; C5-C6-C7-C8 -154° | 12.85

**Cc1cc(C)c(C(F)(F)F)cc1B(O)O**

1: C4-C6-C7-F8 54°; C11-C12-B13-O14 154°; C12-B13-O14-H24 -180°; C12-B13-O15-H25 -6° | 0.00
2: C4-C6-C7-F8 176°; C11-C12-B13-O14 9°; C12-B13-O14-H24 -179°; C12-B13-O15-H25 1° | 0.28
3: C4-C6-C7-F8 64°; C11-C12-B13-O14 -2°; C12-B13-O14-H24 180°; C12-B13-O15-H25 -180° | 8.16

**C#Cc1cccc(CCS)c1**

1: C6-C7-C8-C9 104°; C7-C8-C9-S10 -66°; C8-C9-S10-H20 62° | 0.00
2: C6-C7-C8-C9 74°; C7-C8-C9-S10 67°; C8-C9-S10-H20 -61° | 0.25
3: C6-C7-C8-C9 88°; C7-C8-C9-S10 -179°; C8-C9-S10-H20 -64° | 2.56
4: C6-C7-C8-C9 90°; C7-C8-C9-S10 179°; C8-C9-S10-H20 63° | 2.67
5: C6-C7-C8-C9 100°; C7-C8-C9-S10 -65°; C8-C9-S10-H20 -67° | 5.07